# Isomers, calculated (gas phase, 298.15 K)

## C6H10O4 (±0.8 kJ/mol)

| isomer | enthalpy above the lowest of these (kJ/mol) |
| --- | --- |
| CO[C@](O)(C=O)C[C@@H]1CO1 | 1 |
| CO[C@](O)(C=O)C[C@H]1CO1 | 0 |

## C3H5ClS (±1 kJ/mol)

| isomer | enthalpy above the lowest of these (kJ/mol) |
| --- | --- |
| CS/C=C\Cl | 18 |
| S=CCCCl | 16 |
| CC(=S)CCl | 0 |

## C7H12F3N (±2 kJ/mol)

| isomer | enthalpy above the lowest of these (kJ/mol) |
| --- | --- |
| CC(C)(C)[N@]1C[C@H]1C(F)(F)F | 142 |
| CCCN(C)/C=C/C(F)(F)F | 112 |
| C=CCC[C@H](CN)C(F)(F)F | 103 |
| N[C@H]1C[C@@H](C(F)F)CC[C@H]1F | 45 |
| C[C@H]1CCN[C@]1(C)C(F)(F)F | 38 |
| C[C@H]1CCC[C@@H](C(F)(F)F)N1 | 21 |
| C[C@H]1[C@@H](N)CC[C@@H]1C(F)(F)F | 15 |
| N[C@@H]1CC[C@@H](C(F)(F)F)CC1 | 0 |

## C9H16S (±1.9 kJ/mol)

| isomer | enthalpy above the lowest of these (kJ/mol) |
| --- | --- |
| C=CCCSCC1CCC1 | 197 |
| CS[C@H]1C[C@H]1/C=C/C(C)C | 181 |
| CC(C)(C)C(=S)CC1CC1 | 170 |
| C=C(C)C(=S)CC(C)(C)C | 120 |
| CS/C=C\C1CCCCC1 | 85 |
| C1CC[C@H]2CSCC[C@@H]2C1 | 0 |

## C8H4O (±1.7 kJ/mol)

| isomer | enthalpy above the lowest of these (kJ/mol) |
| --- | --- |
| C#Cc1cocc1C#C | 2 |
| C#Cc1ccc(C#C)o1 | 0 |

## C9H18O (±0.8 kJ/mol)

| isomer | enthalpy above the lowest of these (kJ/mol) |
| --- | --- |
| COC[C@@H]1CC[C@H](C)CC1 | 7 |
| COC[C@@H]1CC[C@@H](C)CC1 | 0 |

## C13H27N2O4P (±1.3 kJ/mol)

| isomer | enthalpy above the lowest of these (kJ/mol) |
| --- | --- |
| CC[C@]1([C@@H](CO)[N+](=O)[O-])CC[C@]([C@H](O)CN)(P(C)C)C1 | 14 |
| CC[C@]1([C@H](CO)[N+](=O)[O-])CC[C@]([C@@H](O)CN)(P(C)C)C1 | 11 |
| CC[C@]1([C@H](CO)[N+](=O)[O-])CC[C@]([C@H](O)CN)(P(C)C)C1 | 5 |
| CC[C@]1([C@H](CO)[N+](=O)[O-])CC[C@@]([C@@H](O)CN)(P(C)C)C1 | 0 |

## C20H18N2OS (±4 kJ/mol)

| isomer | enthalpy above the lowest of these (kJ/mol) |
| --- | --- |
| C#C[C@H]1CCc2c1ccc(/C=C(/C(C)=O)c1cnccn1)c2SC | 204 |
| O=C(N[C@@H]1C[C@H](/C=C/c2cccc3ccccc23)C1)c1cscn1 | 19 |
| O=C(c1nccc2nccc(Sc3ccccc3)c12)C1CCCC1 | 5 |
| O=C(N[C@H]1CCCc2cscc21)c1cc2ccncc2c2c1CC2 | 0 |